Computed reaction thermochemistry (isolated molecules, 298.15 K, ±0.7 kcal/mol)

| reaction | heat of reaction (kcal/mol) | ΔG (kcal/mol) |
| --- | --- | --- |
| ethanol (CCO) + CNc1coc(P(C)C)c1 → CP(C)c1cc(NCCO)co1 + methane (C) | -5.3 | -2.6 |
| CCCC(Br)CCl → CCCC=CCl + hydrogen bromide (Br) | 18.0 | 7.5 |
| ClC=CCCCCl + hydrogen chloride (Cl) → CCCC=CCl + chlorine (ClCl) | 28.8 | 28.1 |
| COC(=O)CC(=O)C1CC=CCC1CC(N)=O → COC(=O)CC(=O)C=CCC(N)=O + 1,3-butadiene (C=CC=C) | 36.5 | 22.1 |
| COC(=O)CC(=O)CC(Br)CC(N)=O → COC(=O)CC(=O)C=CCC(N)=O + hydrogen bromide (Br) | 13.9 | 2.9 |
| ethane (CC) + CC(C)C1COC(CN)C1 → CC(C)(C)C1COC(CN)C1 + methane (C) | -3.4 | -2.1 |
| CC(C)(C)C1COC(Cl)(CN)C1 + hydrogen chloride (Cl) → CC(C)(C)C1COC(CN)C1 + chlorine (ClCl) | 37.4 | 36.3 |
| CCC1CCC(=NC)C(CN)C1 + water (O) → CCC1CCC(=O)C(CN)C1 + methylamine (CN) | 0.4 | -1.0 |
| CCC1CCC(O)(OC)C(CN)C1 → CCC1CCC(=O)C(CN)C1 + methanol (CO) | 7.6 | -5.6 |
| C#CCC(O)CC#CC → C#CCC(O)=CC#CC + hydrogen ([H][H]) | 20.6 | 11.9 |
| C#CCC(O)(Br)C(Br)C#CC → C#CCC(O)=CC#CC + bromine (BrBr) | 19.2 | 7.3 |
| CCc1ncc(C(C)=O)cn1 → C=Cc1ncc(C(C)=O)cn1 + hydrogen ([H][H]) | 28.5 | 20.3 |
| C=Cc1ncc(C(=O)CCl)cn1 + hydrogen chloride (Cl) → C=Cc1ncc(C(C)=O)cn1 + chlorine (ClCl) | 23.7 | 22.9 |
| CC(=O)OC(O)(Cl)C(=O)OCN + hydrogen chloride (Cl) → CC(=O)OC(O)C(=O)OCN + chlorine (ClCl) | 28.5 | 27.5 |
| NCOC(=O)C(O)OC(=O)CCl + hydrogen chloride (Cl) → CC(=O)OC(O)C(=O)OCN + chlorine (ClCl) | 22.2 | 21.4 |